Relaxed molecules, calculated positions (Å). Atoms in no particular order

atom,x (Å),y (Å),z (Å)
P1,-0.537,-1.385,-0.655
C2,-0.441,1.023,-2.043
H3,2.453,-0.717,2.133
H4,1.428,2.037,2.543
H5,2.203,-0.893,0.403
H6,-0.549,1.568,0.452
C7,0.422,1.125,0.232
N8,0.832,0.350,1.385
H9,-0.267,1.534,2.710
C10,0.751,1.170,2.582
C11,-1.029,-1.870,-2.357
H12,1.014,0.569,3.450
N13,-1.068,1.605,-2.824
H14,-0.139,-2.063,-2.956
H15,-2.832,-1.627,0.025
H16,-2.591,-0.024,-0.692
H17,1.119,1.956,0.026
H18,1.269,0.027,-1.442
C19,2.173,-0.183,1.228
C20,0.284,0.263,-1.033
H21,-2.028,-0.372,0.967
H22,2.915,0.611,1.048
H23,-1.641,-1.121,-2.857
C24,-2.152,-0.777,-0.036
H25,-1.589,-2.802,-2.289

Bonds of each atom but hydrogen, with their lengths:
P1: C11 1.837, C20 1.880, C24 1.833
C2: N13 1.158, C20 1.457
C7: H6 1.090, N8 1.448, H17 1.104, C20 1.537
N8: C7 1.448, C10 1.453, C19 1.452
C10: H4 1.101, N8 1.453, H9 1.089, H12 1.088
C11: P1 1.837, H14 1.090, H23 1.089, H25 1.089
N13: C2 1.158
C19: H3 1.087, H5 1.089, N8 1.452, H22 1.102
C20: P1 1.880, C2 1.457, C7 1.537, H18 1.092
C24: P1 1.833, H15 1.090, H16 1.091, H21 1.089

Triple bond: C2#N13

C20 [C@H]: H18, C2, P1 anticlockwise seen from C7

SMILES: CN(C)C[C@H](C#N)P(C)C

Atoms in the order of the SMILES: C19, N8, C10, C7, C20, C2, N13, P1, C24, C11

atom,x (Å),y (Å),z (Å)
C1,1.244,-0.725,-0.027
N2,0.847,-2.196,1.883
H3,-1.595,-0.515,0.286
N4,0.913,0.627,0.108
C5,-0.333,1.176,-0.117
H6,1.620,1.298,0.364
H7,-2.328,0.783,-0.681
O8,-0.507,2.369,0.009
N9,1.045,-1.516,0.994
C10,-1.423,0.212,-0.506
H11,1.666,-1.175,-0.907
H12,-1.148,-0.338,-1.405

Bonds of each atom but hydrogen, with their lengths:
C1: N4 1.398, N9 1.307, H11 1.075
N2: N9 1.137
N4: C1 1.398, C5 1.380, H6 1.008
C5: N4 1.380, O8 1.212, C10 1.506
O8: C5 1.212
N9: C1 1.307, N2 1.137
C10: H3 1.089, C5 1.506, H7 1.084, H12 1.089

Double bonds: C1=N9, N2=N9, C5=O8

SMILES: CC(=O)NC=[N+]=[N-]

Atoms in the order of the SMILES: C10, C5, O8, N4, C1, N9, N2